Conformers (computed, isolated molecules, atoms numbered as in the SMILES, hydrogens last, from a machine-learned potential, ±0.1 kcal/mol)

C=CO[C@H](/C=C/C(F)F)C(C)=O:

| conformer | shape | energy above the lowest (kcal/mol) |
| --- | --- | --- |
| 1 | C1-C2-O3-C4 8°; C2-O3-C4-C5 -83°; O3-C4-C5-C6 -5°; C5-C6-C7-F8 -121°; O3-C4-C10-C11 19° | 0.00 |
| 2 | C1-C2-O3-C4 7°; C2-O3-C4-C5 -83°; O3-C4-C5-C6 -5°; C5-C6-C7-F8 8°; O3-C4-C10-C11 23° | 0.56 |
| 3 | C1-C2-O3-C4 -161°; C2-O3-C4-C5 -164°; O3-C4-C5-C6 -1°; C5-C6-C7-F8 -124°; O3-C4-C10-C11 26° | 1.38 |
| 4 | C1-C2-O3-C4 1°; C2-O3-C4-C5 -79°; O3-C4-C5-C6 131°; C5-C6-C7-F8 -124°; O3-C4-C10-C11 -32° | 1.88 |

C=CO[C@H](/C=C\C(F)F)C(C)=O:

| conformer | shape | energy above the lowest (kcal/mol) |
| --- | --- | --- |
| 1 | C1-C2-O3-C4 -2°; C2-O3-C4-C5 -169°; O3-C4-C5-C6 -12°; C5-C6-C7-F8 156°; O3-C4-C10-C11 32° | 0.00 |
| 2 | C1-C2-O3-C4 10°; C2-O3-C4-C5 -82°; O3-C4-C5-C6 -16°; C5-C6-C7-F8 168°; O3-C4-C10-C11 21° | 1.23 |
| 3 | C1-C2-O3-C4 -1°; C2-O3-C4-C5 -167°; O3-C4-C5-C6 -46°; C5-C6-C7-F8 -130°; O3-C4-C10-C11 -161° | 2.31 |
| 4 | C1-C2-O3-C4 -159°; C2-O3-C4-C5 -164°; O3-C4-C5-C6 155°; C5-C6-C7-F8 -67°; O3-C4-C10-C11 27° | 2.35 |
| 5 | C1-C2-O3-C4 1°; C2-O3-C4-C5 -171°; O3-C4-C5-C6 137°; C5-C6-C7-F8 20°; O3-C4-C10-C11 -160° | 2.70 |

C=CO[C@H](/C=C/C(F)F)OC(F)(F)F:

| conformer | shape | energy above the lowest (kcal/mol) |
| --- | --- | --- |
| 1 | C1-C2-O3-C4 -168°; C2-O3-C4-C5 -170°; O3-C4-C5-C6 128°; C5-C6-C7-F8 -121°; O3-C4-O10-C11 -137° | 0.00 |
| 2 | C1-C2-O3-C4 -172°; C2-O3-C4-C5 58°; O3-C4-C5-C6 -134°; C5-C6-C7-F8 6°; O3-C4-O10-C11 -85° | 0.02 |
| 3 | C1-C2-O3-C4 -177°; C2-O3-C4-C5 -168°; O3-C4-C5-C6 6°; C5-C6-C7-F8 -125°; O3-C4-O10-C11 -134° | 0.05 |
| 4 | C1-C2-O3-C4 17°; C2-O3-C4-C5 -93°; O3-C4-C5-C6 5°; C5-C6-C7-F8 -125°; O3-C4-O10-C11 -90° | 0.25 |
| 5 | C1-C2-O3-C4 -4°; C2-O3-C4-C5 -164°; O3-C4-C5-C6 124°; C5-C6-C7-F8 -125°; O3-C4-O10-C11 -156° | 0.46 |

C=CO[C@H](/C=C/C(F)F)Oc1ccccc1:

| conformer | shape | energy above the lowest (kcal/mol) |
| --- | --- | --- |
| 1 | C1-C2-O3-C4 -166°; C2-O3-C4-C5 62°; O3-C4-C5-C6 -132°; C5-C6-C7-F8 -119°; O3-C4-O10-C11 -74° | 0.00 |
| 2 | C1-C2-O3-C4 -5°; C2-O3-C4-C5 -164°; O3-C4-C5-C6 -127°; C5-C6-C7-F8 119°; O3-C4-O10-C11 -142° | 0.44 |
| 3 | C1-C2-O3-C4 -177°; C2-O3-C4-C5 69°; O3-C4-C5-C6 13°; C5-C6-C7-F8 121°; O3-C4-O10-C11 -72° | 0.66 |
| 4 | C1-C2-O3-C4 7°; C2-O3-C4-C5 -89°; O3-C4-C5-C6 124°; C5-C6-C7-F8 -121°; O3-C4-O10-C11 -78° | 0.75 |
| 5 | C1-C2-O3-C4 6°; C2-O3-C4-C5 -86°; O3-C4-C5-C6 -130°; C5-C6-C7-F8 125°; O3-C4-O10-C11 -76° | 1.12 |

C=CO[C@H](/C=C\C(F)F)Oc1ccccc1:

| conformer | shape | energy above the lowest (kcal/mol) |
| --- | --- | --- |
| 1 | C1-C2-O3-C4 -168°; C2-O3-C4-C5 60°; O3-C4-C5-C6 44°; C5-C6-C7-F8 57°; O3-C4-O10-C11 -72° | 0.00 |
| 2 | C1-C2-O3-C4 -7°; C2-O3-C4-C5 -165°; O3-C4-C5-C6 -172°; C5-C6-C7-F8 -56°; O3-C4-O10-C11 67° | 0.52 |
| 3 | C1-C2-O3-C4 -178°; C2-O3-C4-C5 62°; O3-C4-C5-C6 -157°; C5-C6-C7-F8 -61°; O3-C4-O10-C11 -76° | 0.72 |
| 4 | C1-C2-O3-C4 -163°; C2-O3-C4-C5 67°; O3-C4-C5-C6 136°; C5-C6-C7-F8 -117°; O3-C4-O10-C11 -73° | 1.40 |
| 5 | C1-C2-O3-C4 5°; C2-O3-C4-C5 -89°; O3-C4-C5-C6 133°; C5-C6-C7-F8 -8°; O3-C4-O10-C11 -77° | 1.45 |

C=CO[C@H](/C=C/C(F)F)[S@](C)=O:

| conformer | shape | energy above the lowest (kcal/mol) |
| --- | --- | --- |
| 1 | C1-C2-O3-C4 179°; C2-O3-C4-C5 -162°; O3-C4-C5-C6 -4°; C5-C6-C7-F8 -125°; O3-C4-S10-C11 47° | 0.00 |
| 2 | C1-C2-O3-C4 9°; C2-O3-C4-C5 -87°; O3-C4-C5-C6 1°; C5-C6-C7-F8 125°; O3-C4-S10-C11 -68° | 0.08 |
| 3 | C1-C2-O3-C4 12°; C2-O3-C4-C5 -88°; O3-C4-C5-C6 -5°; C5-C6-C7-F8 -124°; O3-C4-S10-C11 48° | 0.99 |
| 4 | C1-C2-O3-C4 -3°; C2-O3-C4-C5 -163°; O3-C4-C5-C6 128°; C5-C6-C7-F8 -121°; O3-C4-S10-C11 -168° | 1.16 |
| 5 | C1-C2-O3-C4 178°; C2-O3-C4-C5 -86°; O3-C4-C5-C6 1°; C5-C6-C7-F8 -119°; O3-C4-S10-C11 -68° | 1.18 |